## Calculated heats of reaction (gas phase, 298.15 K, ±0.5 to 1.1 kcal/mol)

| reaction | heat of reaction (kcal/mol) | ΔG (kcal/mol) | log10 K |
| --- | --- | --- | --- |
| COC(=O)c1nc(O)cc(Cl)n1 + Cl ⇌ COC(=O)c1nccc(O)n1 + ClCl | 29.9 | 29.4 | -21.5 |
| COC=O + Cc1nccc(O)n1 ⇌ COC(=O)c1nccc(O)n1 + C | -0.3 | 2.5 | -1.8 |
| COC(=O)c1ncc([N+](=O)[O-])c(O)n1 + O ⇌ COC(=O)c1nccc(O)n1 + O[N+](=O)[O-] | 23.9 | 22.3 | -16.3 |
| COC(=O)c1ncc(Cl)c(O)n1 + Cl ⇌ COC(=O)c1nccc(O)n1 + ClCl | 25.8 | 25.4 | -18.6 |
| O=[N+]([O-])c1cc2ccc(Cc3ccccc3)cc2nc1S + O ⇌ Sc1ccc2ccc(Cc3ccccc3)cc2n1 + O[N+](=O)[O-] | 24.1 | 22.4 | -16.4 |
| Sc1ccc2ccc(C(Cl)c3ccccc3)cc2n1 + Cl ⇌ Sc1ccc2ccc(Cc3ccccc3)cc2n1 + ClCl | 27.8 | 27.1 | -19.8 |
| Sc1ccc2cc(Cl)c(Cc3ccccc3)cc2n1 + Cl ⇌ Sc1ccc2ccc(Cc3ccccc3)cc2n1 + ClCl | 29.1 | 28.4 | -20.8 |
| O=[N+]([O-])c1ccc(Cc2ccc3ccc(S)nc3c2)cc1 + O ⇌ Sc1ccc2ccc(Cc3ccccc3)cc2n1 + O[N+](=O)[O-] | 30.8 | 29.1 | -21.3 |
| CN=C(OC)C(Cl)c1ccc(C#N)cc1 + Cl ⇌ CN=C(Cc1ccc(C#N)cc1)OC + ClCl | 24.7 | 24.0 | -17.6 |
| CN=C(C)OC + Cc1ccc(C#N)cc1 ⇌ CN=C(Cc1ccc(C#N)cc1)OC + C | -1.4 | 2.1 | -1.5 |
| CN=C(Cc1ccc(C#N)cc1Cl)OC + Cl ⇌ CN=C(Cc1ccc(C#N)cc1)OC + ClCl | 28.4 | 27.3 | -20.0 |
| CNC(Cc1ccc(C#N)cc1)OC ⇌ CN=C(Cc1ccc(C#N)cc1)OC + [H][H] | 14.4 | 5.4 | -3.9 |
| CC(=O)C1CCN(S(=O)(=O)CCl)CC1 + Cl ⇌ CC(=O)C1CCN(S(C)(=O)=O)CC1 + ClCl | 23.5 | 23.1 | -16.9 |
| CS(=O)(=O)N1CCC(C(=O)CCl)CC1 + Cl ⇌ CC(=O)C1CCN(S(C)(=O)=O)CC1 + ClCl | 25.4 | 24.9 | -18.2 |
| CN=C(C)C1CCN(S(C)(=O)=O)CC1 + O ⇌ CC(=O)C1CCN(S(C)(=O)=O)CC1 + CN | 0.7 | -0.2 | 0.2 |
| CC(O)C1CCN(S(C)(=O)=O)CC1 ⇌ CC(=O)C1CCN(S(C)(=O)=O)CC1 + [H][H] | 14.6 | 5.8 | -4.3 |
| NC1CNCS1 + 2 O ⇌ O=[N+]([O-])C1CNCS1 + 3 [H][H] | 105.0 | 101.7 | -74.5 |
| O=[N+]([O-])C1SCNC1Cl + Cl ⇌ O=[N+]([O-])C1CNCS1 + ClCl | 28.2 | 27.6 | -20.2 |
| O=[N+]([O-])C1CNCS1=O + O ⇌ O=[N+]([O-])C1CNCS1 + OO | 47.0 | 45.8 | -33.6 |
| O=[N+]([O-])C1CNC(Cl)S1 + Cl ⇌ O=[N+]([O-])C1CNCS1 + ClCl | 27.1 | 26.7 | -19.6 |
| CC + Cc1cc(C(=O)O)nc(C(C)C)c1Cl ⇌ Cc1cc(C(=O)O)nc(C(C)(C)C)c1Cl + C | -0.6 | 1.1 | -0.8 |
| Cc1c(Cl)c(C(=O)O)nc(C(C)(C)C)c1Cl + Cl ⇌ Cc1cc(C(=O)O)nc(C(C)(C)C)c1Cl + ClCl | 22.1 | 21.6 | -15.9 |
| Cc1cc(C(=O)O)nc(C(C)(C)CCl)c1Cl + Cl ⇌ Cc1cc(C(=O)O)nc(C(C)(C)C)c1Cl + ClCl | 27.7 | 27.0 | -19.8 |
| CNC(=O)c1cc(C)c(Cl)c(C(C)(C)C)n1 + O ⇌ Cc1cc(C(=O)O)nc(C(C)(C)C)c1Cl + CN | 9.5 | 9.1 | -6.7 |
| O=C(O)c1sncc1[N+](=O)[O-] + O ⇌ O=C(O)c1ccns1 + O[N+](=O)[O-] | 21.4 | 19.4 | -14.2 |
| COC(=O)c1ccns1 + O ⇌ O=C(O)c1ccns1 + CO | 5.5 | 4.4 | -3.3 |
| Cc1ccns1 + O=CO ⇌ O=C(O)c1ccns1 + C | -6.9 | -4.4 | 3.2 |
| CNC(=O)c1ccns1 + O ⇌ O=C(O)c1ccns1 + CN | 6.9 | 6.4 | -4.7 |
| C=CC(COC)OC=CCOCCl + Cl ⇌ C=CC(COC)OC=CCOC + ClCl | 32.8 | 31.4 | -23.0 |
| C=CC(COC)OCCCOC ⇌ C=CC(COC)OC=CCOC + [H][H] | 27.4 | 18.3 | -13.4 |
| CCC(COC)OC=CCOC ⇌ C=CC(COC)OC=CCOC + [H][H] | 31.0 | 22.1 | -16.2 |
| C=CC(COC)OC(Br)C(Br)COC ⇌ C=CC(COC)OC=CCOC + BrBr | 28.6 | 16.3 | -12.0 |